Reaction enthalpies from bond strengths, computed (gas phase, 298.15 K, bond dissociation enthalpies in kJ/mol, machine-learned potential, ±1.9 kJ/mol)

O=CC(=O)CCl + chlorine, ClCl → O=C(Cl)C(=O)CCl + hydrogen chloride, Cl: ΔH -152 kJ/mol
  broken: C-H in O=CC(=O)CCl 362, Cl-Cl in chlorine, ClCl 242
  formed: C-Cl in O=C(Cl)C(=O)CCl 325, H-Cl in hydrogen chloride, Cl 431

O=CC(=O)CF + hydrogen, [H][H] → O=CCF + formaldehyde, C=O: ΔH -12 kJ/mol
  broken: C-C in O=CC(=O)CF 298, H-H in hydrogen, [H][H] 435
  formed: C-H in O=CCF 377, C-H in formaldehyde, C=O 368

O=CCBr + chloromethane, CCl → methane, C + O=C(Cl)CBr: ΔH -55 kJ/mol
  broken: H-C in O=CCBr 371, C-Cl in chloromethane, CCl 350
  formed: H-C in methane, C 438, C-Cl in O=C(Cl)CBr 338

O=CCC(=O)C(=O)O + hydrogen bromide, Br → O=CCC(=O)Br + formic acid, O=CO: ΔH 6 kJ/mol
  broken: C-C in O=CCC(=O)C(=O)O 338, Br-H in hydrogen bromide, Br 365
  formed: C-Br in O=CCC(=O)Br 285, C-H in formic acid, O=CO 412

O=CCC(=O)CO + chloromethane, CCl → CCC(=O)CO + O=CCl: ΔH -35 kJ/mol
  broken: C-C in O=CCC(=O)CO 316, C-Cl in chloromethane, CCl 350
  formed: C-C in CCC(=O)CO 354, C-Cl in O=CCl 347

O=CCC(=O)Cl + chlorine, ClCl → hydrogen chloride, Cl + O=CC(Cl)C(=O)Cl: ΔH -94 kJ/mol
  broken: H-C in O=CCC(=O)Cl 396, Cl-Cl in chlorine, ClCl 242
  formed: H-Cl in hydrogen chloride, Cl 431, C-Cl in O=CC(Cl)C(=O)Cl 301

O=CCC(=O)F + hydrogen peroxide, OO → water, O + O=C(O)CC(=O)F: ΔH -365 kJ/mol
  broken: H-C in O=CCC(=O)F 379, O-O in hydrogen peroxide, OO 210
  formed: H-O in water, O 496, C-O in O=C(O)CC(=O)F 458